# Computed geometry and vibrations of O=[N+]([O-])[C@@H]1CC[C@H](S)CC1, C6H11NO2S (gas phase, Å, at the energy minimum)

21
O=[N+]([O-])[C@@H]1CC[C@H](S)CC1
O 2.4130 2.5501 0.3395
N 2.1308 1.3623 0.2963
O 2.9327 0.4453 0.3918
C 0.6866 0.9949 0.1079
C 0.2182 0.1811 1.3045
C -1.2310 -0.2504 1.1053
C -1.4331 -1.0129 -0.2037
S -0.7595 -2.7060 -0.1603
C -0.9180 -0.1920 -1.3854
C 0.5343 0.2341 -1.2006
H 0.1702 1.9516 0.0616
H 0.3122 0.7736 2.2148
H 0.8666 -0.6884 1.4142
H -1.5547 -0.8592 1.9475
H -1.8688 0.6386 1.0788
H -2.4990 -1.1990 -0.3416
H 0.5265 -2.3926 0.0270
H -1.5447 0.7010 -1.4745
H -1.0238 -0.7583 -2.3090
H 1.1903 -0.6364 -1.1809
H 0.8513 0.8626 -2.0332

Frequencies (harmonic, cm-1): 28, 66, 183, 195, 208, 240, 300, 348, 373, 381, 463, 529, 588, 648, 727, 762, 801, 833, 901, 930, 932, 943, 955, 1040, 1059, 1101, 1112, 1125, 1162, 1220, 1247, 1293, 1307, 1330, 1335, 1349, 1374, 1388, 1388, 1393, 1418, 1482, 1494, 1501, 1515, 1609, 2712, 3020, 3024, 3059, 3060, 3069, 3096, 3103, 3105, 3108, 3119
Zero-point energy: 454.9 kJ/mol
Entropy at 298.15 K (vibrations below 60 cm^-1 counted as 60): 408.1 J/(mol K)
Rotational constants (GHz): 2.286, 0.660, 0.645